## Calculated effects of one substituent (gas phase, 298.15 K, ±0.02 eV)

### Bond dissociation enthalpy

substituent,molecule,product,bond dissociation enthalpy (eV)
hydroxymethyl,NCCOc1cccc(CO)c1,NCCOc1[c]ccc(CO)c1 + [H],4.904
mercapto,NCCOc1cccc(S)c1,NCCOc1[c]ccc(S)c1 + [H],4.919
dimethylamino,CN(C)c1cccc(OCCN)c1,CN(C)c1cc[c]c(OCCN)c1 + [H],4.930
nitro,NCCOc1cccc([N+](=O)[O-])c1,NCCOc1[c]ccc([N+](=O)[O-])c1 + [H],4.931
methoxy,COc1cccc(OCCN)c1,COc1cc[c]c(OCCN)c1 + [H],4.933

substituent,molecule,product,bond dissociation enthalpy (eV)
oxiranyl,CCC(=N)OCC1CO1,CCC(=[N])OCC1CO1 + [H],4.255
carboxymethyl,CCC(=N)OCCC(=O)O,CCC(=[N])OCCC(=O)O + [H],4.268
mercapto,CCC(=N)OCS,CCC(=[N])OCS + [H],4.270
chloromethyl,CCC(=N)OCCCl,CCC(=[N])OCCCl + [H],4.271
cyano,CCC(=N)OCC#N,CCC(=[N])OCC#N + [H],4.311

### Deprotonation enthalpy

substituent,molecule,product,deprotonation enthalpy (eV)
nitro,CC(=O)N1CCC([N+](=O)[O-])CC1,CC(=O)N1CC[C-]([N+](=O)[O-])CC1,15.159
acetyl,CC(=O)C1CCN(C(C)=O)CC1,CC(=O)[C-]1CCN(C(C)=O)CC1,15.609
methoxycarbonyl,COC(=O)C1CCN(C(C)=O)CC1,COC(=O)[C-]1CCN(C(C)=O)CC1,15.766
cyano,CC(=O)N1CCC(C#N)CC1,CC(=O)N1CC[C-](C#N)CC1,15.896
carbamoyl,CC(=O)N1CCC(C(N)=O)CC1,CC(=O)N1CC[C-](C(N)=O)CC1,15.903